Calculated bond dissociation enthalpies (gas phase, 298.15 K, from a machine-learned potential, ±0.02 eV):

**C#CCCCCCC(C)(C)C**

bond: radicals formed; bond dissociation enthalpy (eV)
- C-H: [C]#CCCCCCC(C)(C)C + hydrogen atom, [H]; 5.772
- C-C: [C]#C + [CH2]CCCCC(C)(C)C; 5.431
- C-H: C#CCCCCCC([CH2])(C)C + hydrogen atom, [H]; 4.430
- C-H: C#CC[CH]CCCC(C)(C)C + hydrogen atom, [H]; 4.329
- C-H: C#CCCCC[CH]C(C)(C)C + hydrogen atom, [H]; 4.306
- C-H: C#CCC[CH]CCC(C)(C)C + hydrogen atom, [H]; 4.299
- C-H: C#CCCC[CH]CC(C)(C)C + hydrogen atom, [H]; 4.228
- C-C: C#CC[CH2] + [CH2]CCC(C)(C)C; 3.909
- C-H: C#C[CH]CCCCC(C)(C)C + hydrogen atom, [H]; 3.864
- C-C: C#CCCC[CH2] + [CH2]C(C)(C)C; 3.846
- C-C: C#CCC[CH2] + [CH2]CC(C)(C)C; 3.835
- C-C: C#CCCCCC[C](C)C + methyl radical, [CH3]; 3.774
- C-C: C#CCCCC[CH2] + tert-butyl radical, C[C](C)C; 3.720
- C-C: C#C[CH2] + [CH2]CCCC(C)(C)C; 3.407

**C#CCCCCCC(C)C**

- C-H: [C]#CCCCCCC(C)C + hydrogen atom, [H]; 5.772
- C-C: [C]#C + [CH2]CCCCC(C)C; 5.431
- C-H: C#CCCCCCC([CH2])C + hydrogen atom, [H]; 4.417
- C-H: C#CC[CH]CCCC(C)C + hydrogen atom, [H]; 4.334
- C-H: C#CCCCC[CH]C(C)C + hydrogen atom, [H]; 4.297
- C-H: C#CCC[CH]CCC(C)C + hydrogen atom, [H]; 4.294
- C-H: C#CCCC[CH]CC(C)C + hydrogen atom, [H]; 4.276
- C-H: C#CCCCCC[C](C)C + hydrogen atom, [H]; 4.203
- C-C: C#CC[CH2] + [CH2]CCC(C)C; 3.904
- C-H: C#C[CH]CCCCC(C)C + hydrogen atom, [H]; 3.875
- C-C: C#CCC[CH2] + [CH2]CC(C)C; 3.854
- C-C: C#CCCC[CH2] + [CH2]C(C)C; 3.844
- C-C: C#CCCCCC[CH]C + methyl radical, [CH3]; 3.816
- C-C: C#CCCCC[CH2] + isopropyl radical, C[CH]C; 3.779
- C-C: C#C[CH2] + [CH2]CCCC(C)C; 3.406